**Deprotonation enthalpies, calculated (isolated molecules, 298.15 K, ±0.5 kcal/mol)**

CCc1cc(C#N)[nH]n1:

ion formed         atom  deprotonation enthalpy (kcal/mol)
CCc1cc(C#N)[n-]n1  N     334.8

COc1ccc(CN)[nH]1:

ion formed        atom  deprotonation enthalpy (kcal/mol)
COc1ccc(CN)[n-]1  N     351.4

N#Cc1ccc(C=NC(=O)CCl)cc1:

ion formed                    atom  deprotonation enthalpy (kcal/mol)
N#Cc1ccc(C=NC(=O)[CH-]Cl)cc1  C     339.8

OCC(O)CS:

ion formed   atom  deprotonation enthalpy (kcal/mol)
OCC(O)C[S-]  S     340.3

NCOC(=O)C(N)CO:

ion formed          atom  deprotonation enthalpy (kcal/mol)
NCOC(=O)C(N)C[O-]   O     363.5
NCOC(=O)[C-](N)CO   C     365.5
[NH-]C(CO)C(=O)OCN  N     375.9

C#CCC=CB(O)O:

ion formed       atom  deprotonation enthalpy (kcal/mol)
C#CCC=CB([O-])O  O     354.9
[C-]#CCC=CB(O)O  C     366.2

[O-][N+]#CC1CO1:

ion formed          atom  deprotonation enthalpy (kcal/mol)
[O-][N+]#C[C-]1CO1  C     369.8

CCCC(=O)C=CCC(C)(C)C:

ion formed                atom  deprotonation enthalpy (kcal/mol)
CC[CH-]C(=O)C=CCC(C)(C)C  C     361.1